# Computed tautomeric equilibria (gas phase, 298.15 K, ±0.6 kcal/mol)

tautomer A: tautomer B; ΔH (A to B) (kcal/mol); ΔG (A to B) (kcal/mol); B at equilibrium (%)
- CON1CC(C(F)(F)F)C=C1O: CON1CC(C(F)(F)F)CC1=O; -18.9; -19.2; >99
- C=CC(OCC=CC(=O)O)OC(=C)O: C=CC(OCC=CC(=O)O)OC(C)=O; -27.7; -28.7; >99